**Bonds broken and formed (calculated, gas phase, 298.15 K, bond dissociation enthalpies in kJ/mol, ±1.9 kJ/mol)**

O=C(O)CC=CS + ammonia, N → NCC=CS + formic acid, O=CO
Broken: C-C in O=C(O)CC=CS 314.9, N-H in ammonia, N 448.6
Formed: C-N in NCC=CS 286.7, C-H in formic acid, O=CO 411.6
ΔH = 763.5 - 698.3 = 65.2 kJ/mol